## Tautomers (calculated, isolated molecules, 298.15 K, ±1.7 kJ/mol)

{"tautomer_a": "ON=Cc1cccc(OC(F)(F)F)c1", "tautomer_b": "O=NCc1cccc(OC(F)(F)F)c1", "delta_h_a_to_b_kj_per_mol": 78, "delta_g_a_to_b_kj_per_mol": 77}
{"tautomer_a": "ON=Cc1cccnc1", "tautomer_b": "O=NCc1cccnc1", "delta_h_a_to_b_kj_per_mol": 77, "delta_g_a_to_b_kj_per_mol": 75}
{"tautomer_a": "ON=Cc1cccnn1", "tautomer_b": "O=NC=C1C=CC=NN1", "delta_h_a_to_b_kj_per_mol": 54, "delta_g_a_to_b_kj_per_mol": 57}
{"tautomer_a": "ON=Cc1cccnn1", "tautomer_b": "ON=C=C1C=CC=NN1", "delta_h_a_to_b_kj_per_mol": 159, "delta_g_a_to_b_kj_per_mol": 156}
{"tautomer_a": "ON=Cc1cccnn1", "tautomer_b": "O=NCc1cccnn1", "delta_h_a_to_b_kj_per_mol": 77, "delta_g_a_to_b_kj_per_mol": 75}